Conformers (calculated, isolated molecules, atoms numbered as in the SMILES, hydrogens last, machine-learned potential, ±0.1 kcal/mol):

CC(=O)Nc1cc(N(C)C)c(NC(C)=O)o1:

conformer	shape	energy above the lowest (kcal/mol)
1	C1-C2-N4-C5 178°; C2-N4-C5-C6 1°; C6-C7-N8-C9 -10°; C7-C11-N12-C13 68°; C11-N12-C13-C14 0°	0.00
2	C1-C2-N4-C5 -178°; C2-N4-C5-C6 -2°; C6-C7-N8-C9 138°; C7-C11-N12-C13 108°; C11-N12-C13-C14 -3°	0.85
3	C1-C2-N4-C5 -179°; C2-N4-C5-C6 -1°; C6-C7-N8-C9 179°; C7-C11-N12-C13 -81°; C11-N12-C13-C14 -174°	2.27
4	C1-C2-N4-C5 177°; C2-N4-C5-C6 0°; C6-C7-N8-C9 -121°; C7-C11-N12-C13 -101°; C11-N12-C13-C14 -177°	2.44

O=C(CB(O)O)SC[SiH3]:

conformer	shape	energy above the lowest (kcal/mol)
1	O1-C2-C3-B4 -46°; C2-C3-B4-O5 27°; C3-B4-O5-H12 -2°; C3-B4-O6-H13 -178°; O1-C2-S7-C8 3°; hydrogen bond O5-H···O1 1.98 Å	0.00
2	O1-C2-C3-B4 -4°; C2-C3-B4-O5 3°; C3-B4-O5-H12 -1°; C3-B4-O6-H13 -179°; O1-C2-S7-C8 -179°; hydrogen bond O5-H···O1 1.88 Å	4.82
3	O1-C2-C3-B4 81°; C2-C3-B4-O5 -175°; C3-B4-O5-H12 -180°; C3-B4-O6-H13 -180°; O1-C2-S7-C8 -4°	7.36
4	O1-C2-C3-B4 88°; C2-C3-B4-O5 53°; C3-B4-O5-H12 -178°; C3-B4-O6-H13 -179°; O1-C2-S7-C8 -177°	11.46
5	O1-C2-C3-B4 -88°; C2-C3-B4-O5 117°; C3-B4-O5-H12 180°; C3-B4-O6-H13 178°; O1-C2-S7-C8 -179°	12.28

CC(=O)NCC(=O)OC(=O)Cc1ccco1:

conformer	shape	energy above the lowest (kcal/mol)
1	C1-C2-N4-C5 -179°; C2-N4-C5-C6 180°; N4-C5-C6-O7 3°; C5-C6-O8-C9 -161°; C6-O8-C9-O10 -135°	0.00
2	C1-C2-N4-C5 -170°; C2-N4-C5-C6 108°; N4-C5-C6-O7 -166°; C5-C6-O8-C9 -167°; C6-O8-C9-O10 -133°	0.27
3	C1-C2-N4-C5 179°; C2-N4-C5-C6 73°; N4-C5-C6-O7 -157°; C5-C6-O8-C9 50°; C6-O8-C9-O10 7°	0.65
4	C1-C2-N4-C5 176°; C2-N4-C5-C6 97°; N4-C5-C6-O7 178°; C5-C6-O8-C9 64°; C6-O8-C9-O10 8°	0.82
5	C1-C2-N4-C5 -179°; C2-N4-C5-C6 174°; N4-C5-C6-O7 2°; C5-C6-O8-C9 -161°; C6-O8-C9-O10 36°	1.86

O=C(/C=C/[C@@H](O)c1ccco1)C(F)(F)F:

conformer	shape	energy above the lowest (kcal/mol)
1	O1-C2-C3-C4 -1°; C3-C4-C5-O6 -4°; C4-C5-O6-H19 172°; C4-C5-C7-C8 -11°; O1-C2-C12-F13 -1°	0.00
2	O1-C2-C3-C4 180°; C3-C4-C5-O6 -5°; C4-C5-O6-H19 172°; C4-C5-C7-C8 -12°; O1-C2-C12-F13 121°	0.44
3	O1-C2-C3-C4 -3°; C3-C4-C5-O6 0°; C4-C5-O6-H19 81°; C4-C5-C7-C8 117°; O1-C2-C12-F13 119°	0.61
4	O1-C2-C3-C4 180°; C3-C4-C5-O6 1°; C4-C5-O6-H19 81°; C4-C5-C7-C8 114°; O1-C2-C12-F13 0°	1.02